## Calculated conformers (isolated molecules, atoms numbered as in the SMILES, hydrogens last, machine-learned potential, ±0.1 kcal/mol)

### CC(=O)[C@H]1C[C@H](Cl)c2c(C(N)=O)cccc21

conformer,shape,energy above the lowest (kcal/mol)
1,C1-C2-C4-C5 -47°; C8-C9-C10-N11 -28°; C9-C10-N11-H24 -172°,0.00
2,C1-C2-C4-C5 150°; C8-C9-C10-N11 -28°; C9-C10-N11-H24 -21°,0.04
3,C1-C2-C4-C5 65°; C8-C9-C10-N11 -149°; C9-C10-N11-H24 21°,0.54
4,C1-C2-C4-C5 -44°; C8-C9-C10-N11 -148°; C9-C10-N11-H24 173°,0.64
5,C1-C2-C4-C5 -75°; C8-C9-C10-N11 -147°; C9-C10-N11-H24 21°,0.99

### CC(=O)[C@H]1C[C@@H](Cl)c2c(C(N)=O)cccc21

conformer,shape,energy above the lowest (kcal/mol)
1,C1-C2-C4-C5 -132°; C8-C9-C10-N11 28°; C9-C10-N11-H24 21°,0.00
2,C1-C2-C4-C5 43°; C8-C9-C10-N11 28°; C9-C10-N11-H24 172°,0.69
3,C1-C2-C4-C5 40°; C8-C9-C10-N11 148°; C9-C10-N11-H24 -172°,0.88
4,C1-C2-C4-C5 -126°; C8-C9-C10-N11 147°; C9-C10-N11-H24 -173°,0.98
5,C1-C2-C4-C5 -54°; C8-C9-C10-N11 146°; C9-C10-N11-H24 -172°,1.19

### CC(=O)[C@H]1C[C@H](Cn2ncnn2)CC[C@]1(P(C)C)S(C)(=O)=O

conformer,shape,energy above the lowest (kcal/mol)
1,C1-C2-C4-C5 89°; C5-C6-C7-N8 178°; C6-C7-N8-N9 -67°; C14-C15-P16-C17 42°; C14-C15-S19-C20 52°; C2 on C4 axial; C7 on C6 equatorial; P16 on C15 equatorial; S19 on C15 axial,0.00
2,C1-C2-C4-C5 102°; C5-C6-C7-N8 177°; C6-C7-N8-N9 -68°; C14-C15-P16-C17 -71°; C14-C15-S19-C20 167°; C2 on C4 axial; C7 on C6 equatorial; P16 on C15 equatorial; S19 on C15 axial,1.79
3,C1-C2-C4-C5 115°; C5-C6-C7-N8 -67°; C6-C7-N8-N9 79°; C14-C15-P16-C17 -156°; C14-C15-S19-C20 -161°; C2 on C4 axial; C7 on C6 equatorial; P16 on C15 equatorial; S19 on C15 axial,3.36
4,C1-C2-C4-C5 24°; C5-C6-C7-N8 56°; C6-C7-N8-N9 -91°; C14-C15-P16-C17 -140°; C14-C15-S19-C20 -175°,3.43
5,C1-C2-C4-C5 112°; C5-C6-C7-N8 -59°; C6-C7-N8-N9 -83°; C14-C15-P16-C17 -46°; C14-C15-S19-C20 66°; C2 on C4 axial; C7 on C6 equatorial; P16 on C15 equatorial; S19 on C15 axial,3.57